**Calculated acidities (isolated molecules, 298.15 K, from a machine-learned potential, ±2 kJ/mol)**

CC(CC1CC1)OC(=O)CC(=O)O:

| ion formed | atom | deprotonation enthalpy (kJ/mol) |
| --- | --- | --- |
| CC(CC1CC1)OC(=O)CC(=O)[O-] | O | 1404 |
| CC(CC1CC1)OC(=O)[CH-]C(=O)O | C | 1406 |

CS(=O)(=O)c1cncc(CN)c1:

| ion formed | atom | deprotonation enthalpy (kJ/mol) |
| --- | --- | --- |
| [CH2-]S(=O)(=O)c1cncc(CN)c1 | C | 1497 |
| CS(=O)(=O)c1cncc(C[NH-])c1 | N | 1576 |